Distorted molecules: calculated positions (Å) and forces (eV/Å, ±0.009); atoms in the order of the SMILES, hydrogens last

# C#CCCOC(=O)OCN

Energy above the relaxed shape: 1.189 eV

{"atoms": ["C", "C", "C", "C", "O", "C", "O", "O", "C", "N", "H", "H", "H", "H", "H", "H", "H", "H", "H"],
 "positions": [[0.023, 4.57, 1.203], [0.016, 3.48, 0.613], [0.039, 2.22, -0.067], [0.93, 1.264, 0.63], [1.004, -0.016, -0.023], [0.009, -0.813, 0.049], [-1.001, -0.626, 0.751], [0.344, -1.878, -0.577], [-0.815, -2.944, -0.458], [-0.382, -4.019, -1.35], [0.027, 5.475, 1.739], [-0.94, 1.891, -0.129], [0.347, 2.365, -1.143], [0.492, 1.104, 1.646], [1.973, 1.658, 0.74], [-0.803, -3.216, 0.537], [-1.645, -2.432, -0.859], [-0.222, -3.856, -2.231], [0.447, -4.46, -1.033]],
 "forces": [[0.012, -3.179, -1.619], [0.219, 3.814, 1.861], [1.311, 0.925, -2.267], [0.322, -0.813, 1.836], [2.529, 2.983, -0.455], [-2.554, 0.326, 3.163], [1.176, -0.294, -1.51], [-1.844, -2.759, -0.657], [3.73, -0.195, -4.434], [-1.947, -0.651, 6.888], [-0.025, 0.383, 0.181], [-1.895, -1.103, 0.075], [-0.011, -0.058, 0.999], [0.559, 0.031, -0.656], [-0.946, -0.579, -0.321], [-0.408, -0.604, 1.794], [-1.06, 0.236, 0.087], [0.313, 1.957, -5.77], [0.522, -0.42, 0.808]]}

Bond to hydrogen, length, relaxed length, force on H away from its neighbour:
C1–H11 1.052 1.061 0.422
C3–H12 1.035 1.089 2.139
C3–H13 1.129 1.090 -0.963
C4–H14 1.118 1.086 -0.820
C4–H15 1.120 1.086 -1.116
C9–H16 1.032 1.086 1.885
C9–H17 1.054 1.085 0.916
N10–H18 0.910 1.009 5.991
N10–H19 0.991 1.009 0.882

# CP(C)N(CO)C(=O)O

Energy above the relaxed shape: 1.511 eV

{"atoms": ["C", "P", "C", "N", "C", "O", "C", "O", "O", "H", "H", "H", "H", "H", "H", "H", "H", "H", "H"],
 "positions": [[0.189, 1.856, -1.047], [1.188, 0.611, -0.102], [1.082, 1.255, 1.561], [0.11, -0.715, -0.032], [-1.349, -0.582, 0.399], [-2.172, -0.503, -0.723], [0.255, -1.936, -0.481], [-0.528, -2.758, -0.67], [1.54, -2.199, -0.853], [0.697, 2.686, -1.034], [-0.004, 1.506, -2.093], [-0.822, 1.995, -0.542], [0.023, 1.607, 1.892], [1.6, 2.214, 1.588], [1.466, 0.522, 2.267], [-1.631, -1.34, 0.992], [-1.495, 0.42, 0.94], [-2.24, -1.423, -1.14], [1.673, -3.026, -1.134]],
 "forces": [[-4.117, -5.154, 0.334], [0.682, -0.064, -1.339], [-2.36, 1.353, 1.017], [-3.14, 1.77, 2.232], [1.288, 4.748, -2.151], [-0.542, -1.649, -1.048], [6.05, 0.483, -1.637], [-5.142, -3.881, -0.202], [0.596, 5.765, 1.971], [2.71, 4.705, -0.08], [0.311, 0.279, 0.969], [1.165, -0.005, -0.693], [1.436, -0.974, -0.498], [0.59, -0.292, 0.09], [0.141, 0.267, 0.079], [-0.527, -2.809, 2.198], [0.47, -1.578, -0.744], [0.343, 1.847, 1.078], [0.046, -4.813, -1.574]]}

Bond to hydrogen, length, relaxed length, force on H away from its neighbour:
C1–H10 0.973 1.090 5.426
C1–H11 1.120 1.089 -1.046
C1–H12 1.139 1.090 -1.342
C3–H13 1.164 1.090 -1.743
C3–H14 1.090 1.090 0.026
C3–H15 1.088 1.089 -0.079
C5–H16 1.003 1.089 3.571
C5–H17 1.148 1.084 -1.788
O6–H18 1.012 0.962 -2.146
O9–H19 0.884 0.964 5.013

# CS(=O)(=O)c1ccc(C(=O)O)cc1

Energy above the relaxed shape: 0.406 eV

{"atoms": ["C", "S", "O", "O", "C", "C", "C", "C", "C", "O", "O", "C", "C", "H", "H", "H", "H", "H", "H", "H", "H"],
 "positions": [[0.064, 1.624, -2.926], [0.653, 2.203, -1.391], [2.088, 2.321, -1.468], [-0.175, 3.296, -0.941], [0.352, 0.821, -0.273], [-0.878, 0.771, 0.38], [-1.157, -0.333, 1.25], [-0.196, -1.336, 1.373], [-0.403, -2.499, 2.293], [0.353, -3.391, 2.411], [-1.589, -2.45, 2.888], [1.011, -1.264, 0.657], [1.315, -0.234, -0.107], [0.26, 2.444, -3.642], [0.662, 0.76, -3.249], [-0.961, 1.433, -2.813], [-1.554, 1.606, 0.231], [-2.071, -0.376, 1.765], [-1.676, -3.249, 3.438], [1.768, -2.064, 0.838], [2.253, -0.094, -0.667]],
 "forces": [[1.649, 0.498, -0.998], [0.813, -0.284, 1.68], [-0.535, 0.24, -0.209], [0.367, -0.472, -0.51], [-0.261, -0.681, 0.059], [0.479, -0.654, 0.377], [1.587, 0.832, -1.509], [-0.461, 0.455, 0.164], [-1.047, 1.661, -1.276], [1.736, -1.858, 0.466], [-0.862, -0.246, 0.835], [0.626, -3.138, 2.289], [0.142, 3.869, -2.752], [-0.277, -0.321, 0.373], [-0.386, 0.19, 0.304], [-1.365, -0.378, -0.113], [-0.125, -0.239, 0.186], [-0.935, -0.098, 0.626], [0.119, 0.361, -0.274], [-0.862, 0.65, -0.229], [-0.401, -0.386, 0.51]]}

Bond to hydrogen, length, relaxed length, force on H away from its neighbour:
C1–H14 1.106 1.088 -0.529
C1–H15 1.099 1.086 -0.449
C1–H16 1.049 1.086 1.391
C6–H17 1.085 1.080 -0.132
C7–H18 1.050 1.079 1.125
O11–H19 0.974 0.966 -0.462
C12–H20 1.116 1.080 -1.088
C13–H21 1.101 1.081 -0.650

# CO[C@H]1COOO1

Energy above the relaxed shape: 1.231 eV

{"atoms": ["C", "O", "C", "C", "O", "O", "O", "H", "H", "H", "H", "H", "H"],
 "positions": [[-1.028, -1.07, 0.859], [-0.292, -1.232, -0.456], [0.715, -0.284, -0.582], [0.273, 1.21, -0.812], [1.0, 2.013, 0.193], [1.171, 0.846, 1.188], [1.659, -0.109, 0.462], [-1.508, -0.059, 0.963], [-1.812, -1.883, 0.677], [-0.416, -1.364, 1.6], [1.17, -0.511, -1.493], [0.366, 1.448, -1.875], [-0.86, 1.193, -0.579]],
 "forces": [[-3.267, -0.687, -4.805], [-0.153, 1.485, 2.385], [-0.785, 1.327, -0.751], [-2.496, -0.558, 1.878], [-0.768, -1.686, -1.395], [-1.282, 3.557, 2.256], [1.311, -3.283, -2.252], [0.702, -1.065, -0.031], [0.799, 1.389, 0.721], [2.088, -0.55, 2.653], [1.507, -1.086, -0.916], [0.695, 0.629, 0.539], [1.647, 0.528, -0.282]]}

Bond to hydrogen, length, relaxed length, force on H away from its neighbour:
C1–H8 1.124 1.090 -1.261
C1–H9 1.144 1.084 -1.649
C1–H10 1.005 1.088 3.388
C3–H11 1.043 1.085 1.693
C4–H12 1.093 1.086 -0.328
C4–H13 1.157 1.090 -1.678

# CC#C/N=C\C=C/CN

Energy above the relaxed shape: 1.955 eV

{"atoms": ["C", "C", "C", "N", "C", "C", "C", "C", "N", "H", "H", "H", "H", "H", "H", "H", "H", "H", "H"],
 "positions": [[1.892, -3.896, -0.821], [0.84, -3.16, -0.523], [-0.16, -2.331, -0.31], [-1.26, -1.675, -0.005], [-1.193, -0.336, 0.083], [0.02, 0.447, -0.047], [0.076, 1.821, 0.036], [-0.999, 2.708, 0.22], [-0.665, 3.634, 1.205], [2.151, -4.037, -1.88], [2.786, -3.736, -0.186], [1.689, -5.071, -0.559], [-2.087, 0.126, 0.25], [0.932, -0.069, -0.183], [1.109, 2.301, -0.19], [-1.962, 2.275, 0.312], [-1.152, 3.31, -0.802], [-1.401, 4.398, 1.326], [-0.696, 3.132, 2.118]],
 "forces": [[4.771, -7.108, -0.336], [-10.363, 8.2, 2.237], [6.11, -5.015, -1.11], [-0.321, 2.488, 0.025], [2.261, -2.895, -0.456], [-0.806, 1.753, 0.379], [3.685, -2.926, -1.509], [-2.163, 2.647, -3.787], [-1.072, 2.447, 3.401], [0.097, 0.721, 0.219], [-0.207, 0.37, -0.631], [0.189, 2.32, -0.379], [-2.208, 1.141, 0.52], [0.719, -0.616, -0.257], [-1.908, -0.788, 0.732], [-0.917, -0.97, 0.394], [0.534, -1.012, 1.774], [1.33, -1.414, -0.439], [0.271, 0.655, -0.778]]}

Bond to hydrogen, length, relaxed length, force on H away from its neighbour:
C1–H10 1.099 1.090 -0.281
C1–H11 1.108 1.090 -0.475
C1–H12 1.221 1.089 -2.346
C5–H13 1.020 1.082 2.537
C6–H14 1.057 1.083 0.954
C7–H15 1.161 1.084 -2.165
C8–H16 1.060 1.092 1.264
C8–H17 1.196 1.091 -2.094
N9–H18 1.068 1.011 -1.978
N9–H19 1.042 1.012 -1.005

# C=CCOC/C=C/C(F)(F)F

Energy above the relaxed shape: 1.489 eV

{"atoms": ["C", "C", "C", "O", "C", "C", "C", "C", "F", "F", "F", "H", "H", "H", "H", "H", "H", "H", "H", "H"],
 "positions": [[-0.493, 0.661, -3.536], [-0.462, 1.195, -2.278], [0.732, 1.278, -1.484], [0.553, 0.773, -0.17], [0.405, -0.686, -0.158], [0.142, -1.095, 1.128], [-0.061, -0.31, 2.251], [-0.4, -0.797, 3.489], [-0.532, -2.204, 3.61], [0.481, -0.453, 4.508], [-1.677, -0.423, 3.948], [0.33, 0.06, -3.95], [-1.486, 0.65, -4.098], [-1.287, 1.74, -1.957], [1.568, 0.689, -1.968], [1.199, 2.326, -1.372], [-0.309, -0.978, -0.854], [1.346, -1.182, -0.578], [-0.049, -2.219, 1.357], [-0.013, 0.754, 2.132]],
 "forces": [[-1.494, -0.344, 0.788], [0.128, -0.581, -3.466], [3.547, 0.216, 0.69], [-0.12, -1.194, 0.086], [3.387, 2.781, -2.939], [-2.094, -2.616, 6.801], [1.294, 0.286, -5.883], [-2.482, -3.707, 6.495], [0.878, 1.964, -0.796], [-1.143, -0.136, -1.561], [1.898, 0.424, -0.864], [-0.359, 0.546, 0.212], [1.657, 0.132, 0.691], [-1.456, 0.672, 0.674], [-0.745, 0.44, 0.24], [-1.172, -1.358, -0.069], [-1.769, -0.5, -1.135], [-0.685, 0.679, 0.653], [0.612, 1.929, -0.811], [0.119, 0.365, 0.195]]}

Bond to hydrogen, length, relaxed length, force on H away from its neighbour:
C1–H12 1.100 1.082 -0.647
C1–H13 1.141 1.080 -1.784
C2–H14 1.040 1.084 1.716
C3–H15 1.131 1.095 -0.882
C3–H16 1.153 1.088 -1.716
C5–H17 1.039 1.097 2.117
C5–H18 1.144 1.097 -1.098
C6–H19 1.163 1.082 -2.125
C7–H20 1.072 1.079 0.346

# C=C/C=C(\C(=O)S(C)(=O)=O)c1ccc(F)cc1

Energy above the relaxed shape: 11.400 eV

{"atoms": ["C", "C", "C", "C", "C", "O", "S", "C", "O", "O", "C", "C", "C", "C", "F", "C", "C", "H", "H", "H", "H", "H", "H", "H", "H", "H", "H", "H"],
 "positions": [[2.831, -3.254, 0.346], [1.997, -2.261, 0.628], [1.569, -1.489, -0.301], [0.528, -0.187, 0.251], [0.275, -0.11, 1.511], [0.876, -0.205, 2.515], [-1.605, 0.533, 1.829], [-1.782, 0.029, 3.493], [-2.409, -0.327, 0.854], [-1.354, 2.004, 1.538], [0.127, 0.462, -1.115], [-0.685, -0.074, -2.22], [-0.852, 0.748, -3.191], [-0.879, 1.98, -3.087], [-1.164, 2.846, -3.819], [-0.337, 2.712, -1.94], [0.084, 2.136, -1.037], [3.27, -3.981, 0.938], [2.929, -3.4, -0.85], [1.904, -2.076, 1.674], [1.699, -1.486, -1.304], [-2.748, 0.383, 3.73], [-1.517, -1.055, 3.445], [-1.031, 0.631, 4.23], [-0.51, -1.13, -2.232], [-1.196, 0.199, -4.201], [-0.559, 3.79, -1.955], [0.589, 2.437, -0.14]],
 "forces": [[0.408, -1.223, -5.739], [2.482, -3.304, 4.903], [-6.238, 8.559, 1.834], [4.721, -4.562, -12.719], [-4.724, 2.266, 4.357], [2.337, -0.928, 2.817], [2.837, 0.049, -5.889], [2.432, 1.255, 1.613], [0.731, 2.42, 3.123], [-1.787, -2.843, 1.484], [-3.068, 3.451, 2.03], [6.34, -3.175, 9.149], [-3.634, -5.947, -9.752], [4.017, 3.101, 9.185], [-4.101, 7.242, -10.404], [-7.375, 7.86, -12.188], [7.884, -13.629, 14.012], [0.731, -0.899, 1.336], [0.271, -0.053, 2.87], [-0.767, 0.497, 0.491], [0.368, -0.267, -2.818], [-1.346, -0.541, 0.676], [-0.785, 0.901, 0.437], [-1.535, -1.488, -2.148], [-1.078, -0.625, -0.644], [0.57, 1.716, 1.933], [0.512, -0.442, -0.185], [-0.202, 0.611, 0.238]]}

Bond to hydrogen, length, relaxed length, force on H away from its neighbour:
C1–H18 1.035 1.079 1.705
C1–H19 1.209 1.081 -2.811
C2–H20 1.066 1.080 0.635
C3–H21 1.011 1.086 2.841
C8–H22 1.056 1.088 1.202
C8–H23 1.117 1.087 -1.079
C8–H24 1.212 1.084 -2.996
C12–H25 1.070 1.080 0.448
C13–H26 1.200 1.080 -2.576
C16–H27 1.101 1.079 -0.534
C17–H28 1.072 1.080 0.275

# C=C[C@H](C#CC)OC/C=C\CO

Energy above the relaxed shape: 2.008 eV

{"atoms": ["C", "C", "C", "C", "C", "C", "O", "C", "C", "C", "C", "O", "H", "H", "H", "H", "H", "H", "H", "H", "H", "H", "H", "H", "H", "H"],
 "positions": [[2.718, -1.445, 1.321], [2.276, -1.294, 0.102], [1.503, -0.15, -0.465], [1.21, 0.835, 0.482], [0.935, 1.732, 1.257], [0.49, 2.788, 2.199], [0.314, -0.736, -0.961], [-0.338, 0.191, -1.851], [-1.644, -0.404, -2.356], [-2.678, -0.748, -1.51], [-2.572, -0.666, 0.03], [-1.864, -1.856, 0.588], [2.495, -0.662, 2.089], [3.285, -2.335, 1.72], [2.428, -2.208, -0.572], [2.107, 0.245, -1.213], [1.185, 3.587, 2.156], [0.692, 2.431, 3.323], [-0.428, 3.061, 2.103], [-0.573, 1.117, -1.33], [0.299, 0.432, -2.773], [-1.825, -0.599, -3.345], [-3.537, -1.359, -1.829], [-1.925, 0.257, 0.309], [-3.453, -0.546, 0.362], [-0.995, -1.781, 0.294]],
 "forces": [[0.639, 0.217, 3.123], [0.316, -2.666, -1.768], [-0.025, -2.733, 0.702], [-0.686, 2.938, 2.395], [-0.481, -0.332, -0.134], [6.725, -3.666, 3.03], [-0.467, 0.682, -1.322], [-0.45, -0.313, -1.612], [-1.439, -0.248, 3.746], [1.728, -0.465, 0.497], [8.877, -0.034, -3.13], [-3.988, 1.114, 0.349], [0.382, -0.652, -0.743], [-0.805, 1.029, -0.868], [-0.263, 1.721, 0.518], [0.817, 0.845, -1.904], [0.34, 1.106, -0.422], [-0.78, 0.402, -2.346], [-5.668, 1.668, -0.742], [0.277, 0.139, 0.145], [-0.478, -0.343, 1.414], [0.146, -0.305, -2.391], [0.415, 0.65, -0.354], [-1.15, -1.344, -0.389], [-6.258, 0.224, 3.167], [2.272, 0.366, -0.96]]}

Bond to hydrogen, length, relaxed length, force on H away from its neighbour:
C1–H13 1.119 1.081 -1.042
C1–H14 1.128 1.081 -1.523
C2–H15 1.146 1.082 -1.712
C3–H16 1.039 1.098 2.166
C6–H17 1.060 1.089 1.074
C6–H18 1.197 1.088 -2.455
C6–H19 0.963 1.088 5.953
C8–H20 1.088 1.095 0.128
C8–H21 1.146 1.094 -1.475
C9–H22 1.024 1.082 2.341
C10–H23 1.101 1.083 -0.582
C11–H24 1.161 1.094 -1.803
C11–H25 0.949 1.088 6.945
O12–H26 0.920 0.964 2.481